Electron affinities of radicals (computed, isolated molecules, 298.15 K, ±0.02 eV)

| radical | anion | electron affinity (eV) |
| --- | --- | --- |
| CN1CCN([S])CC1 | CN1CCN([S-])CC1 | 1.378 |
| CN1CC[N]CC1 | CN1CC[N-]CC1 | 0.868 |